## Bonds broken and formed (calculated, gas phase, 298.15 K, bond dissociation enthalpies in kcal/mol, ±0.6 kcal/mol)

C#CCNCCl + hydrogen chloride (Cl) -> ClCNCCl + acetylene (C#C)
Broken: C-C in C#CCNCCl 117.3, Cl-H in hydrogen chloride (Cl) 103.0
Formed: C-Cl in ClCNCCl 78.4, C-H in acetylene (C#C) 133.2
ΔH = 220.3 - 211.6 = 8.7 kcal/mol

O=[N+]([O-])C1CCC(c2ccc(F)cc2)C1 + ammonia (N) -> Nc1ccc(F)cc1 + nitrocyclopentane (O=[N+]([O-])C1CCCC1)
Broken: C-C in O=[N+]([O-])C1CCC(c2ccc(F)cc2)C1 101.4, N-H in ammonia (N) 107.2
Formed: C-N in Nc1ccc(F)cc1 103.8, C-H in nitrocyclopentane (O=[N+]([O-])C1CCCC1) 97.5
ΔH = 208.6 - 201.3 = 7.3 kcal/mol

CC(=O)Nc1cc(F)on1 + hydrogen sulfide (S) -> CC(=O)S + Nc1cc(F)on1
Broken: C-N in CC(=O)Nc1cc(F)on1 87.3, S-H in hydrogen sulfide (S) 90.9
Formed: C-S in CC(=O)S 74.1, N-H in Nc1cc(F)on1 95.3
ΔH = 178.2 - 169.4 = 8.8 kcal/mol

CC(=O)Oc1cccc(C(=O)CBr)c1 + hydrogen ([H][H]) -> acetic acid (CC(=O)O) + O=C(CBr)c1ccccc1
Broken: O-C in CC(=O)Oc1cccc(C(=O)CBr)c1 100.3, H-H in hydrogen ([H][H]) 104.1
Formed: O-H in acetic acid (CC(=O)O) 109.3, C-H in O=C(CBr)c1ccccc1 112.9
ΔH = 204.4 - 222.2 = -17.8 kcal/mol